Conformers, calculated (isolated molecules, atoms numbered as in the SMILES, hydrogens last, from a machine-learned potential, ±0.4 kJ/mol)

COC(=O)[C@@H]1SCC[C@]1(N)OCCCN:

conformer: shape, energy above the lowest (kJ/mol)
- 1: C1-O2-C3-O4 2°; O2-C3-C5-S6 -128°; C8-C9-N10-H24 173°; C8-C9-O11-C12 46°; C9-O11-C12-C13 175°, 0.0
- 2: C1-O2-C3-O4 0°; O2-C3-C5-S6 55°; C8-C9-N10-H24 -180°; C8-C9-O11-C12 55°; C9-O11-C12-C13 177°, 5.9
- 3: C1-O2-C3-O4 -2°; O2-C3-C5-S6 48°; C8-C9-N10-H24 173°; C8-C9-O11-C12 172°; C9-O11-C12-C13 164°, 6.6
- 4: C1-O2-C3-O4 -1°; O2-C3-C5-S6 51°; C8-C9-N10-H24 176°; C8-C9-O11-C12 76°; C9-O11-C12-C13 92°, 7.3
- 5: C1-O2-C3-O4 -2°; O2-C3-C5-S6 48°; C8-C9-N10-H24 -66°; C8-C9-O11-C12 173°; C9-O11-C12-C13 161°, 8.3

COC(=O)[C@@H]1SCC[C@H]1N(C)C(N)=O:

- 1: C1-O2-C3-O4 -2°; O2-C3-C5-S6 -76°; C8-C9-N10-C11 44°; C9-N10-C12-N13 -19°; N10-C12-N13-H27 -36°; hydrogen bond N13-H···O4 2.05 Å, 0.0
- 2: C1-O2-C3-O4 -3°; O2-C3-C5-S6 -73°; C8-C9-N10-C11 -122°; C9-N10-C12-N13 -175°; N10-C12-N13-H27 169°, 10.2
- 3: C1-O2-C3-O4 -2°; O2-C3-C5-S6 -68°; C8-C9-N10-C11 -124°; C9-N10-C12-N13 175°; N10-C12-N13-H27 -32°, 11.0
- 4: C1-O2-C3-O4 3°; O2-C3-C5-S6 88°; C8-C9-N10-C11 44°; C9-N10-C12-N13 -19°; N10-C12-N13-H27 -169°, 13.6

COC(=O)[C@@H]1SCC[C@@H]2CC[C@H]2[C@@H]1O:

- 1: C1-O2-C3-O4 -2°; O2-C3-C5-S6 -79°; C12-C13-O14-H30 -54°, 0.0
- 2: C1-O2-C3-O4 -4°; O2-C3-C5-S6 -83°; C12-C13-O14-H30 -170°; hydrogen bond O14-H···O4 1.95 Å, 3.0
- 3: C1-O2-C3-O4 -1°; O2-C3-C5-S6 -99°; C12-C13-O14-H30 41°, 5.3
- 4: C1-O2-C3-O4 3°; O2-C3-C5-S6 -164°; C12-C13-O14-H30 -64°, 6.9

COC(=O)[C@@H]1SCC[C@H]2CC[C@@H]2[C@@H]1O:

- 1: C1-O2-C3-O4 2°; O2-C3-C5-S6 -165°; C12-C13-O14-H30 -79°, 0.0
- 2: C1-O2-C3-O4 -2°; O2-C3-C5-S6 -87°; C12-C13-O14-H30 -69°; hydrogen bond O14-H···O4 2.06 Å, 0.2
- 3: C1-O2-C3-O4 -2°; O2-C3-C5-S6 23°; C12-C13-O14-H30 -78°, 0.4
- 4: C1-O2-C3-O4 -4°; O2-C3-C5-S6 -72°; C12-C13-O14-H30 -174°; hydrogen bond O14-H···O4 1.90 Å, 4.5
- 5: C1-O2-C3-O4 0°; O2-C3-C5-S6 -106°; C12-C13-O14-H30 61°, 12.1

COC(=O)[C@@H]1SCC[C@H]2CC[C@@H]2[C@H]1O:

- 1: C1-O2-C3-O4 -1°; O2-C3-C5-S6 -69°; C12-C13-O14-H30 -167°; hydrogen bond O14-H···O4 2.19 Å, 0.0
- 2: C1-O2-C3-O4 -3°; O2-C3-C5-S6 -85°; C12-C13-O14-H30 -49°, 5.4
- 3: C1-O2-C3-O4 1°; O2-C3-C5-S6 13°; C12-C13-O14-H30 165°; hydrogen bond O14-H···O4 1.95 Å, 5.5
- 4: C1-O2-C3-O4 -1°; O2-C3-C5-S6 -103°; C12-C13-O14-H30 -68°, 7.3
- 5: C1-O2-C3-O4 0°; O2-C3-C5-S6 -116°; C12-C13-O14-H30 54°, 10.0

COC(=O)[C@@H]1SCCCC[C@H]1CC[C@@]1(OC(F)F)C[C@H](Cl)C[C@@H]1N:

- 1: C1-O2-C3-O4 0°; O2-C3-C5-S6 58°; C10-C11-C12-C13 68°; C11-C12-C13-C14 -177°; C12-C13-C14-O15 -44°, 0.0
- 2: C1-O2-C3-O4 -3°; O2-C3-C5-S6 -95°; C10-C11-C12-C13 -177°; C11-C12-C13-C14 -178°; C12-C13-C14-O15 61°, 0.2
- 3: C1-O2-C3-O4 0°; O2-C3-C5-S6 55°; C10-C11-C12-C13 -143°; C11-C12-C13-C14 -179°; C12-C13-C14-O15 170°; hydrogen bond N24-H···O4 2.22 Å, 1.8
- 4: C1-O2-C3-O4 2°; O2-C3-C5-S6 70°; C10-C11-C12-C13 -78°; C11-C12-C13-C14 177°; C12-C13-C14-O15 -55°, 3.9
- 5: C1-O2-C3-O4 -3°; O2-C3-C5-S6 -96°; C10-C11-C12-C13 -81°; C11-C12-C13-C14 -177°; C12-C13-C14-O15 -47°, 8.1